Effects of one substituent, calculated (gas phase, 298.15 K, from a machine-learned potential, ±0.02 eV):

**Bond dissociation enthalpy**

substituent: molecule | product | bond dissociation enthalpy (eV)
mercapto: O=[N+]([O-])c1ccnc(S)c1 | O=[N+]([O-])c1[c]c(S)ncc1 + [H] | 5.054
ethynyl: C#Cc1cc([N+](=O)[O-])ccn1 | C#Cc1[c]c([N+](=O)[O-])ccn1 + [H] | 5.071
ethyl: CCc1cc([N+](=O)[O-])ccn1 | CCc1[c]c([N+](=O)[O-])ccn1 + [H] | 5.016
methylsulfonyl: CS(=O)(=O)c1cc([N+](=O)[O-])ccn1 | CS(=O)(=O)c1[c]c([N+](=O)[O-])ccn1 + [H] | 5.159
benzyl: O=[N+]([O-])c1ccnc(Cc2ccccc2)c1 | O=[N+]([O-])c1[c]c(Cc2ccccc2)ncc1 + [H] | 5.023
methoxy: COc1cc([N+](=O)[O-])ccn1 | COc1[c]c([N+](=O)[O-])ccn1 + [H] | 5.102
hydroxymethyl: O=[N+]([O-])c1ccnc(CO)c1 | O=[N+]([O-])c1[c]c(CO)ncc1 + [H] | 5.044
methylthio: CSc1cc([N+](=O)[O-])ccn1 | CSc1[c]c([N+](=O)[O-])ccn1 + [H] | 5.053
nitro: O=[N+]([O-])c1ccnc([N+](=O)[O-])c1 | O=[N+]([O-])c1[c]c([N+](=O)[O-])ncc1 + [H] | 5.134
amino: Nc1cc([N+](=O)[O-])ccn1 | Nc1[c]c([N+](=O)[O-])ccn1 + [H] | 5.024
bromo: O=[N+]([O-])c1ccnc(Br)c1 | O=[N+]([O-])c1[c]c(Br)ncc1 + [H] | 5.083
acetoxy: CC(=O)Oc1cc([N+](=O)[O-])ccn1 | CC(=O)Oc1[c]c([N+](=O)[O-])ccn1 + [H] | 5.054

trifluoromethyl: C=Cc1cccc(NCC(F)(F)F)c1 | C=Cc1cc[c]c(NCC(F)(F)F)c1 + [H] | 4.877
phenyl: C=Cc1cccc(NCc2ccccc2)c1 | C=Cc1cc[c]c(NCc2ccccc2)c1 + [H] | 4.912
benzyl: C=Cc1cccc(NCCc2ccccc2)c1 | C=Cc1cc[c]c(NCCc2ccccc2)c1 + [H] | 4.878
acetoxy: C=Cc1cccc(NCOC(C)=O)c1 | C=Cc1cc[c]c(NCOC(C)=O)c1 + [H] | 4.904
methylthio: C=Cc1cccc(NCSC)c1 | C=Cc1cc[c]c(NCSC)c1 + [H] | 4.915
ethyl: C=Cc1cccc(NCCC)c1 | C=Cc1cc[c]c(NCCC)c1 + [H] | 4.899
acetamido: C=Cc1cccc(NCNC(C)=O)c1 | C=Cc1cc[c]c(NCNC(C)=O)c1 + [H] | 4.930
methylsulfonyl: C=Cc1cccc(NCS(C)(=O)=O)c1 | C=Cc1cc[c]c(NCS(C)(=O)=O)c1 + [H] | 4.875
acetyl: C=Cc1cccc(NCC(C)=O)c1 | C=Cc1cc[c]c(NCC(C)=O)c1 + [H] | 4.905
fluoro: C=Cc1cccc(NCF)c1 | C=Cc1cc[c]c(NCF)c1 + [H] | 4.917
methyl: C=Cc1cccc(NCC)c1 | C=Cc1cc[c]c(NCC)c1 + [H] | 4.906
formyl: C=Cc1cccc(NCC=O)c1 | C=Cc1cc[c]c(NCC=O)c1 + [H] | 4.907

**Proton affinity**

substituent: molecule | product | proton affinity (eV)
hydroxymethyl: OCc1ccc(O)nc1 | OCc1ccc(O)[nH+]c1 | 9.627
acetamido: CC(=O)Nc1ccc(O)nc1 | CC(=O)Nc1ccc(O)[nH+]c1 | 9.646
cyano: N#Cc1ccc(O)nc1 | N#Cc1ccc(O)[nH+]c1 | 8.892
nitro: O=[N+]([O-])c1ccc(O)nc1 | O=[N+]([O-])c1ccc(O)[nH+]c1 | 8.867
acetoxy: CC(=O)Oc1ccc(O)nc1 | CC(=O)Oc1ccc(O)[nH+]c1 | 9.488
methyl: Cc1ccc(O)nc1 | Cc1ccc(O)[nH+]c1 | 9.599
isopropyl: CC(C)c1ccc(O)nc1 | CC(C)c1ccc(O)[nH+]c1 | 9.660
hydroxy: Oc1ccc(O)nc1 | Oc1ccc(O)[nH+]c1 | 9.457
chloro: Oc1ccc(Cl)cn1 | Oc1ccc(Cl)c[nH+]1 | 9.228
mercapto: Oc1ccc(S)cn1 | Oc1ccc(S)c[nH+]1 | 9.377
ethynyl: C#Cc1ccc(O)nc1 | C#Cc1ccc(O)[nH+]c1 | 9.359
acetyl: CC(=O)c1ccc(O)nc1 | CC(=O)c1ccc(O)[nH+]c1 | 9.303